Calculated positions (Å), displacements from the relaxed shape (Å), forces (eV/Å, ±0.009) and work on the way back, half of force times distance (eV), a distorted molecule. Atoms in the order of the SMILES, hydrogens last

**FC(F)/C=C\C=C/C(F)(F)F**

Positions:
F1 -0.02 -3.46 1.04
C2 -0.48 -2.65 0.05
F3 -1.50 -3.31 -0.56
C4 -1.00 -1.39 0.65
C5 -0.52 -0.15 0.42
C6 0.59 0.17 -0.46
C7 1.06 1.40 -0.69
C8 0.49 2.65 -0.07
F9 1.19 3.72 -0.45
F10 0.53 2.61 1.27
F11 -0.79 2.85 -0.42
H12 0.32 -2.52 -0.68
H13 -2.08 -1.57 1.53
H14 -1.01 0.67 0.92
H15 1.09 -0.64 -0.98
H16 1.88 1.57 -1.36

Displacements:
F1 0.00 0.00 0.00
C2 0.00 0.00 0.00
F3 0.00 0.00 0.00
C4 0.00 0.00 0.00
C5 0.00 0.00 0.00
C6 0.00 0.00 0.00
C7 0.00 0.00 0.00
C8 0.00 0.00 0.00
F9 0.00 0.00 0.00
F10 0.00 0.00 0.00
F11 0.00 0.00 0.00
H12 0.00 0.00 0.00
H13 -0.25 -0.04 0.21
H14 0.00 0.00 0.00
H15 0.00 0.00 0.00
H16 0.00 0.00 0.00

Forces:
F1 0.03 0.01 -0.05
C2 -0.39 -0.19 0.32
F3 0.07 0.01 -0.02
C4 -3.18 -0.42 2.57
C5 -0.27 -0.01 0.24
C6 0.01 -0.08 -0.04
C7 0.00 0.03 0.00
C8 0.01 0.02 -0.01
F9 -0.01 -0.01 0.00
F10 0.00 -0.01 0.01
F11 0.01 0.00 0.00
H12 0.03 0.07 -0.02
H13 3.69 0.58 -3.00
H14 0.02 0.00 -0.02
H15 0.00 0.01 0.01
H16 -0.01 0.00 0.01

Work:
F1 0.00
C2 0.00
F3 0.00
C4 0.00
C5 0.00
C6 0.00
C7 0.00
C8 0.00
F9 0.00
F10 0.00
F11 0.00
H12 0.00
H13 0.79
H14 0.00
H15 0.00
H16 0.00

Sum of the work: 0.79 eV. Energy above the relaxed shape: 1.05 eV